Computed bond strengths (isolated molecules, 298.15 K, ±0.5 kcal/mol):

**ClCC=NCCl**

{"bond": "C-H", "radicals_formed": "ClC[C]=NCCl + hydrogen atom, [H]", "bond_dissociation_enthalpy_kcal_per_mol": 100.0}
{"bond": "C-C", "radicals_formed": "[CH2]Cl + [CH]=NCCl", "bond_dissociation_enthalpy_kcal_per_mol": 88.5}
{"bond": "C-H", "radicals_formed": "Cl[CH]N=CCCl + hydrogen atom, [H]", "bond_dissociation_enthalpy_kcal_per_mol": 84.4}
{"bond": "C-H", "radicals_formed": "Cl[CH]C=NCCl + hydrogen atom, [H]", "bond_dissociation_enthalpy_kcal_per_mol": 83.9}
{"bond": "C-N", "radicals_formed": "[N]=CCCl + [CH2]Cl", "bond_dissociation_enthalpy_kcal_per_mol": 73.5}
{"bond": "C-Cl", "radicals_formed": "[CH2]N=CCCl + chlorine atom, [Cl]", "bond_dissociation_enthalpy_kcal_per_mol": 70.6}
{"bond": "C-Cl", "radicals_formed": "chlorine atom, [Cl] + [CH2]C=NCCl", "bond_dissociation_enthalpy_kcal_per_mol": 68.7}

**ClCCN=Cc1ccco1**

{"bond": "C-H", "radicals_formed": "ClCCN=Cc1[c]cco1 + hydrogen atom, [H]", "bond_dissociation_enthalpy_kcal_per_mol": 120.8}
{"bond": "C-H", "radicals_formed": "ClCCN=Cc1c[c]co1 + hydrogen atom, [H]", "bond_dissociation_enthalpy_kcal_per_mol": 120.0}
{"bond": "C-H", "radicals_formed": "ClCCN=Cc1cc[c]o1 + hydrogen atom, [H]", "bond_dissociation_enthalpy_kcal_per_mol": 119.9}
{"bond": "C-C", "radicals_formed": "[CH]=NCCCl + [c]1ccco1", "bond_dissociation_enthalpy_kcal_per_mol": 114.8}
{"bond": "C-H", "radicals_formed": "ClCCN=[C]c1ccco1 + hydrogen atom, [H]", "bond_dissociation_enthalpy_kcal_per_mol": 99.1}
{"bond": "C-H", "radicals_formed": "Cl[CH]CN=Cc1ccco1 + hydrogen atom, [H]", "bond_dissociation_enthalpy_kcal_per_mol": 98.7}
{"bond": "C-Cl", "radicals_formed": "chlorine atom, [Cl] + [CH2]CN=Cc1ccco1", "bond_dissociation_enthalpy_kcal_per_mol": 85.6}
{"bond": "C-H", "radicals_formed": "ClC[CH]N=Cc1ccco1 + hydrogen atom, [H]", "bond_dissociation_enthalpy_kcal_per_mol": 80.4}
{"bond": "C-N", "radicals_formed": "[CH2]CCl + [N]=Cc1ccco1", "bond_dissociation_enthalpy_kcal_per_mol": 77.6}
{"bond": "C-C", "radicals_formed": "[CH2]Cl + [CH2]N=Cc1ccco1", "bond_dissociation_enthalpy_kcal_per_mol": 70.9}

**ClCN=CBr**

{"bond": "C-H", "radicals_formed": "ClCN=[C]Br + hydrogen atom, [H]", "bond_dissociation_enthalpy_kcal_per_mol": 99.6}
{"bond": "C-H", "radicals_formed": "Cl[CH]N=CBr + hydrogen atom, [H]", "bond_dissociation_enthalpy_kcal_per_mol": 84.2}
{"bond": "C-N", "radicals_formed": "[CH2]Cl + [N]=CBr", "bond_dissociation_enthalpy_kcal_per_mol": 74.8}
{"bond": "C-Br", "radicals_formed": "[CH]=NCCl + bromine atom, [Br]", "bond_dissociation_enthalpy_kcal_per_mol": 72.4}
{"bond": "C-Cl", "radicals_formed": "chlorine atom, [Cl] + [CH2]N=CBr", "bond_dissociation_enthalpy_kcal_per_mol": 69.9}

**FC(F)(F)CN=CCc1ccccc1**

{"bond": "C-F", "radicals_formed": "fluorine atom, [F] + F[C](F)CN=CCc1ccccc1", "bond_dissociation_enthalpy_kcal_per_mol": 127.6}
{"bond": "C-H", "radicals_formed": "FC(F)(F)CN=CCc1cc[c]cc1 + hydrogen atom, [H]", "bond_dissociation_enthalpy_kcal_per_mol": 113.0}
{"bond": "C-H", "radicals_formed": "FC(F)(F)CN=CCc1[c]cccc1 + hydrogen atom, [H]", "bond_dissociation_enthalpy_kcal_per_mol": 112.7}
{"bond": "C-H", "radicals_formed": "FC(F)(F)CN=CCc1c[c]ccc1 + hydrogen atom, [H]", "bond_dissociation_enthalpy_kcal_per_mol": 112.7}
{"bond": "C-H", "radicals_formed": "FC(F)(F)CN=[C]Cc1ccccc1 + hydrogen atom, [H]", "bond_dissociation_enthalpy_kcal_per_mol": 98.5}
{"bond": "C-C", "radicals_formed": "[CH2]C=NCC(F)(F)F + phenyl radical, [c]1ccccc1", "bond_dissociation_enthalpy_kcal_per_mol": 92.3}
{"bond": "C-H", "radicals_formed": "FC(F)(F)[CH]N=CCc1ccccc1 + hydrogen atom, [H]", "bond_dissociation_enthalpy_kcal_per_mol": 90.8}
{"bond": "C-C", "radicals_formed": "F[C](F)F + [CH2]N=CCc1ccccc1", "bond_dissociation_enthalpy_kcal_per_mol": 88.1}
{"bond": "C-H", "radicals_formed": "FC(F)(F)CN=C[CH]c1ccccc1 + hydrogen atom, [H]", "bond_dissociation_enthalpy_kcal_per_mol": 81.3}
{"bond": "C-C", "radicals_formed": "[CH]=NCC(F)(F)F + benzyl radical, [CH2]c1ccccc1", "bond_dissociation_enthalpy_kcal_per_mol": 79.8}
{"bond": "C-N", "radicals_formed": "[CH2]C(F)(F)F + [N]=CCc1ccccc1", "bond_dissociation_enthalpy_kcal_per_mol": 76.7}

**FC(F)(F)OCN=COc1ccccc1**

{"bond": "C-F", "radicals_formed": "fluorine atom, [F] + F[C](F)OCN=COc1ccccc1", "bond_dissociation_enthalpy_kcal_per_mol": 128.0}
{"bond": "C-H", "radicals_formed": "FC(F)(F)OCN=COc1[c]cccc1 + hydrogen atom, [H]", "bond_dissociation_enthalpy_kcal_per_mol": 113.5}
{"bond": "C-H", "radicals_formed": "FC(F)(F)OCN=COc1cc[c]cc1 + hydrogen atom, [H]", "bond_dissociation_enthalpy_kcal_per_mol": 113.4}
{"bond": "C-H", "radicals_formed": "FC(F)(F)OCN=COc1c[c]ccc1 + hydrogen atom, [H]", "bond_dissociation_enthalpy_kcal_per_mol": 112.9}
{"bond": "C-H", "radicals_formed": "FC(F)(F)OCN=[C]Oc1ccccc1 + hydrogen atom, [H]", "bond_dissociation_enthalpy_kcal_per_mol": 103.0}
{"bond": "C-O", "radicals_formed": "F[C](F)F + [O]CN=COc1ccccc1", "bond_dissociation_enthalpy_kcal_per_mol": 102.7}
{"bond": "C-O", "radicals_formed": "[O]C=NCOC(F)(F)F + phenyl radical, [c]1ccccc1", "bond_dissociation_enthalpy_kcal_per_mol": 91.1}
{"bond": "C-O", "radicals_formed": "[O]C(F)(F)F + [CH2]N=COc1ccccc1", "bond_dissociation_enthalpy_kcal_per_mol": 90.7}
{"bond": "C-H", "radicals_formed": "FC(F)(F)O[CH]N=COc1ccccc1 + hydrogen atom, [H]", "bond_dissociation_enthalpy_kcal_per_mol": 87.8}
{"bond": "C-N", "radicals_formed": "[CH2]OC(F)(F)F + [N]=COc1ccccc1", "bond_dissociation_enthalpy_kcal_per_mol": 84.1}
{"bond": "C-O", "radicals_formed": "[CH]=NCOC(F)(F)F + phenoxy radical, [O]c1ccccc1", "bond_dissociation_enthalpy_kcal_per_mol": 76.1}

**FC(F)(F)OCN=CS**

{"bond": "C-F", "radicals_formed": "fluorine atom, [F] + F[C](F)OCN=CS", "bond_dissociation_enthalpy_kcal_per_mol": 128.3}
{"bond": "C-O", "radicals_formed": "F[C](F)F + [O]CN=CS", "bond_dissociation_enthalpy_kcal_per_mol": 102.6}
{"bond": "C-H", "radicals_formed": "FC(F)(F)OCN=[C]S + hydrogen atom, [H]", "bond_dissociation_enthalpy_kcal_per_mol": 97.5}
{"bond": "S-H", "radicals_formed": "FC(F)(F)OCN=C[S] + hydrogen atom, [H]", "bond_dissociation_enthalpy_kcal_per_mol": 89.6}
{"bond": "C-O", "radicals_formed": "[O]C(F)(F)F + [CH2]N=CS", "bond_dissociation_enthalpy_kcal_per_mol": 87.5}
{"bond": "C-H", "radicals_formed": "FC(F)(F)O[CH]N=CS + hydrogen atom, [H]", "bond_dissociation_enthalpy_kcal_per_mol": 84.1}
{"bond": "C-S", "radicals_formed": "[CH]=NCOC(F)(F)F + sulfanyl radical, [SH]", "bond_dissociation_enthalpy_kcal_per_mol": 79.5}
{"bond": "C-N", "radicals_formed": "[CH2]OC(F)(F)F + [N]=CS", "bond_dissociation_enthalpy_kcal_per_mol": 78.6}

**FC(F)(F)c1ccc(C=NCCCl)cc1**

{"bond": "C-F", "radicals_formed": "fluorine atom, [F] + F[C](F)c1ccc(C=NCCCl)cc1", "bond_dissociation_enthalpy_kcal_per_mol": 117.3}
{"bond": "C-H", "radicals_formed": "FC(F)(F)c1[c]cc(C=NCCCl)cc1 + hydrogen atom, [H]", "bond_dissociation_enthalpy_kcal_per_mol": 114.1}
{"bond": "C-H", "radicals_formed": "FC(F)(F)c1c[c]c(C=NCCCl)cc1 + hydrogen atom, [H]", "bond_dissociation_enthalpy_kcal_per_mol": 113.8}
{"bond": "C-C", "radicals_formed": "F[C](F)F + ClCCN=Cc1cc[c]cc1", "bond_dissociation_enthalpy_kcal_per_mol": 110.3}
{"bond": "C-C", "radicals_formed": "FC(F)(F)c1cc[c]cc1 + [CH]=NCCCl", "bond_dissociation_enthalpy_kcal_per_mol": 107.2}
{"bond": "C-H", "radicals_formed": "FC(F)(F)c1ccc([C]=NCCCl)cc1 + hydrogen atom, [H]", "bond_dissociation_enthalpy_kcal_per_mol": 99.3}
{"bond": "C-H", "radicals_formed": "FC(F)(F)c1ccc(C=NC[CH]Cl)cc1 + hydrogen atom, [H]", "bond_dissociation_enthalpy_kcal_per_mol": 98.7}
{"bond": "C-Cl", "radicals_formed": "[CH2]CN=Cc1ccc(C(F)(F)F)cc1 + chlorine atom, [Cl]", "bond_dissociation_enthalpy_kcal_per_mol": 85.5}
{"bond": "C-H", "radicals_formed": "FC(F)(F)c1ccc(C=N[CH]CCl)cc1 + hydrogen atom, [H]", "bond_dissociation_enthalpy_kcal_per_mol": 82.4}
{"bond": "C-N", "radicals_formed": "[N]=Cc1ccc(C(F)(F)F)cc1 + [CH2]CCl", "bond_dissociation_enthalpy_kcal_per_mol": 77.7}
{"bond": "C-C", "radicals_formed": "[CH2]N=Cc1ccc(C(F)(F)F)cc1 + [CH2]Cl", "bond_dissociation_enthalpy_kcal_per_mol": 72.7}

**FCC=NCC(F)F**

{"bond": "C-F", "radicals_formed": "F[CH]CN=CCF + fluorine atom, [F]", "bond_dissociation_enthalpy_kcal_per_mol": 121.3}
{"bond": "C-H", "radicals_formed": "FCC=NC[C](F)F + hydrogen atom, [H]", "bond_dissociation_enthalpy_kcal_per_mol": 102.8}
{"bond": "C-F", "radicals_formed": "fluorine atom, [F] + [CH2]C=NCC(F)F", "bond_dissociation_enthalpy_kcal_per_mol": 99.1}
{"bond": "C-H", "radicals_formed": "FC[C]=NCC(F)F + hydrogen atom, [H]", "bond_dissociation_enthalpy_kcal_per_mol": 98.7}
{"bond": "C-C", "radicals_formed": "[CH2]F + [CH]=NCC(F)F", "bond_dissociation_enthalpy_kcal_per_mol": 90.9}
{"bond": "C-H", "radicals_formed": "FCC=N[CH]C(F)F + hydrogen atom, [H]", "bond_dissociation_enthalpy_kcal_per_mol": 88.8}
{"bond": "C-H", "radicals_formed": "F[CH]C=NCC(F)F + hydrogen atom, [H]", "bond_dissociation_enthalpy_kcal_per_mol": 87.4}
{"bond": "C-C", "radicals_formed": "[CH2]N=CCF + F[CH]F", "bond_dissociation_enthalpy_kcal_per_mol": 83.0}
{"bond": "C-N", "radicals_formed": "[N]=CCF + [CH2]C(F)F", "bond_dissociation_enthalpy_kcal_per_mol": 77.8}